Bond dissociation enthalpies (calculated, gas phase, 298.15 K, some bonds left out, ±2 kJ/mol):

CSN1CCCO1

bond,radicals formed,bond dissociation enthalpy (kJ/mol)
N-S,C[S] + C1C[N]OC1,192.8
C-S,methyl radical ([CH3]) + [S]N1CCCO1,252.0
C-H,CSN1[CH]CCO1 + hydrogen atom ([H]),396.6
C-H,[CH2]SN1CCCO1 + hydrogen atom ([H]),397.3
C-H,CSN1CC[CH]O1 + hydrogen atom ([H]),398.1
C-H,CSN1C[CH]CO1 + hydrogen atom ([H]),414.3

C[Si](C)(C)N1CCCO1

bond,radicals formed,bond dissociation enthalpy (kJ/mol)
N-Si,C[Si](C)C + C1C[N]OC1,334.4
C-H,C[Si](C)(C)N1[CH]CCO1 + hydrogen atom ([H]),376.0
C-Si,methyl radical ([CH3]) + C[Si](C)N1CCCO1,381.7
C-H,C[Si](C)(C)N1CC[CH]O1 + hydrogen atom ([H]),393.4
C-H,C[Si](C)(C)N1C[CH]CO1 + hydrogen atom ([H]),416.2
C-H,[CH2][Si](C)(C)N1CCCO1 + hydrogen atom ([H]),424.1

Cc1ccc(N2CCCO2)cc1

bond,radicals formed,bond dissociation enthalpy (kJ/mol)
C-N,Cc1cc[c]cc1 + C1C[N]OC1,333.0
C-H,[CH2]c1ccc(N2CCCO2)cc1 + hydrogen atom ([H]),370.7
C-H,Cc1ccc(N2[CH]CCO2)cc1 + hydrogen atom ([H]),389.9
C-H,Cc1ccc(N2CC[CH]O2)cc1 + hydrogen atom ([H]),395.7
C-H,Cc1ccc(N2C[CH]CO2)cc1 + hydrogen atom ([H]),416.0
C-C,methyl radical ([CH3]) + [c]1ccc(N2CCCO2)cc1,433.8
C-H,Cc1[c]cc(N2CCCO2)cc1 + hydrogen atom ([H]),469.8
C-H,Cc1c[c]c(N2CCCO2)cc1 + hydrogen atom ([H]),472.4

ClCN1CCCO1

bond,radicals formed,bond dissociation enthalpy (kJ/mol)
C-N,[CH2]Cl + C1C[N]OC1,277.0
C-Cl,chlorine atom ([Cl]) + [CH2]N1CCCO1,339.5
C-H,ClCN1[CH]CCO1 + hydrogen atom ([H]),393.8
C-H,ClCN1CC[CH]O1 + hydrogen atom ([H]),395.5
C-H,Cl[CH]N1CCCO1 + hydrogen atom ([H]),403.5
C-H,ClCN1C[CH]CO1 + hydrogen atom ([H]),413.1

FC(F)(F)N1CCCO1

bond,radicals formed,bond dissociation enthalpy (kJ/mol)
C-N,F[C](F)F + C1C[N]OC1,321.9
C-H,FC(F)(F)N1CC[CH]O1 + hydrogen atom ([H]),400.7
C-H,FC(F)(F)N1[CH]CCO1 + hydrogen atom ([H]),401.5
C-H,FC(F)(F)N1C[CH]CO1 + hydrogen atom ([H]),415.8
C-F,fluorine atom ([F]) + F[C](F)N1CCCO1,522.8

FC(F)(F)ON1CCCO1

bond,radicals formed,bond dissociation enthalpy (kJ/mol)
N-O,[O]C(F)(F)F + C1C[N]OC1,235.9
C-O,F[C](F)F + [O]N1CCCO1,311.9
C-H,FC(F)(F)ON1CC[CH]O1 + hydrogen atom ([H]),405.9
C-H,FC(F)(F)ON1C[CH]CO1 + hydrogen atom ([H]),417.4